Conformers of O=[N+]([O-])c1ccc(CC(O)(O)[SiH3])cc1 (computed, isolated molecules, atoms numbered as in the SMILES, hydrogens last, machine-learned potential, ±0.1 kcal/mol):

{"conformer": "1", "shape": "O1-N2-C4-C5 1°; C6-C7-C8-C9 -83°; C7-C8-C9-O10 66°; C8-C9-O10-H19 -174°; C8-C9-O11-H20 53°", "energy_above_the_lowest_kcal_per_mol": 0.00}
{"conformer": "2", "shape": "O1-N2-C4-C5 -1°; C6-C7-C8-C9 -105°; C7-C8-C9-O10 172°; C8-C9-O10-H19 55°; C8-C9-O11-H20 -178°", "energy_above_the_lowest_kcal_per_mol": 0.81}
{"conformer": "3", "shape": "O1-N2-C4-C5 1°; C6-C7-C8-C9 -72°; C7-C8-C9-O10 71°; C8-C9-O10-H19 62°; C8-C9-O11-H20 -179°", "energy_above_the_lowest_kcal_per_mol": 0.96}
{"conformer": "4", "shape": "O1-N2-C4-C5 -179°; C6-C7-C8-C9 -76°; C7-C8-C9-O10 -171°; C8-C9-O10-H19 177°; C8-C9-O11-H20 -170°", "energy_above_the_lowest_kcal_per_mol": 2.85}
{"conformer": "5", "shape": "O1-N2-C4-C5 0°; C6-C7-C8-C9 -89°; C7-C8-C9-O10 60°; C8-C9-O10-H19 175°; C8-C9-O11-H20 -174°", "energy_above_the_lowest_kcal_per_mol": 3.82}